Electron affinities of radicals (computed, gas phase, 298.15 K, machine-learned potential, ±0.019 eV)

{"radical": "C=CC1[N]CCO1", "anion": "C=CC1[N-]CCO1", "electron_affinity_ev": 1.234}